# Enthalpies of isomers, calculated (isolated molecules, 298.15 K)

## C4H6ClNO (±1.4 kJ/mol)

isomer: enthalpy above the lowest of these (kJ/mol)
NC(=O)/C=C/CCl: 0.0
NC(=O)C/C=C\Cl: 2.8
OC/N=C/C=C/Cl: 125.0
O/N=C/C=C/CCl: 205.6
CO/C=C/C=N\Cl: 211.7
CO/N=C/C=C\Cl: 246.3

## C11H13BrO (±1 kJ/mol)

Br[C@H](Cc1ccccc1)C[C@@H]1CO1: 0.0
Br[C@H](Cc1ccccc1)C[C@H]1CO1: 1.6

## C9H17NOS2 (±1 kJ/mol)

CO[C@H]1CC[C@H](CN2CCCS2)S1: 0.0
CO[C@H]1CC[C@@H](CN2CCCS2)S1: 4.4

## C15H25N3O2 (±4 kJ/mol)

N[C@H]1CC[C@H](C(=O)C2CCC2)[C@@H]1C(=O)N[C@H]1CCCN1: 0.0
CC(C)(CC(=O)O)CC1(CCCCc2nnc[nH]2)CC1: 9.4
NC(=O)[C@H]1CCO[C@H](/N=N/[C@@H]2CC[C@H]3CCC[C@@H]3C2)C1: 20.5
CNc1nnc(C(C)(C)C)c(C(=O)OC)c1C(C)(C)C: 70.4
CCOc1cncc(OC[C@H]2CCCCN[C@@H]2NC)c1: 107.9
C#C[C@H](C)O[C@]12NCCCC[C@@]1(/C=N/O)CCCN2C: 375.3

## C14H9FN2S (±3 kJ/mol)

Fc1ccc(-c2nccc(-c3cccs3)n2)cc1: 0.0
Fc1ccc(-c2ccnc(-c3cccs3)n2)cc1: 3.9

## C8H10O5 (±1 kJ/mol)

CC(=O)/C=C/C(=O)OCCC(=O)O: 0.0
CC(=O)/C=C\C(=O)OCCC(=O)O: 11.7